# Vibrations (calculated, gas phase, harmonic)

## O=[N+]([O-])[C@H]1CNN([C@H](O)c2ccncn2)C1, C8H11N5O3

Vibrational wavenumbers, cm⁻¹: 29, 34, 44, 60, 104, 154, 179, 210, 300, 323, 334, 372, 381, 423, 459, 495, 534, 589, 659, 677, 704, 724, 749, 774, 785, 847, 869, 880, 895, 920, 959, 981, 984, 1001, 1013, 1024, 1066, 1075, 1091, 1119, 1126, 1152, 1180, 1226, 1255, 1261, 1288, 1296, 1314, 1322, 1327, 1356, 1372, 1378, 1414, 1420, 1453, 1487, 1492, 1503, 1510, 1606, 1609, 1633, 3063, 3079, 3099, 3139, 3158, 3173, 3186, 3198, 3227, 3506, 3654
Zero-point energy: 558 kJ/mol
Entropy at 298.15 K (vibrations below 60 cm^-1 counted as 60): 487.3 J/(mol K)
Rotational constants (GHz): 1.258, 0.274, 0.269

## O=[N+]([O-])[C@H]1CNN([C@@H](O)c2ccncn2)C1, C8H11N5O3

Vibrational wavenumbers, cm⁻¹: 21, 36, 40, 61, 110, 164, 187, 200, 273, 308, 333, 355, 372, 430, 475, 493, 530, 587, 659, 686, 711, 721, 749, 769, 782, 842, 860, 868, 901, 920, 978, 983, 989, 1005, 1014, 1022, 1064, 1080, 1092, 1118, 1124, 1154, 1180, 1229, 1258, 1269, 1291, 1304, 1314, 1321, 1337, 1354, 1372, 1387, 1413, 1420, 1461, 1487, 1492, 1503, 1515, 1608, 1609, 1637, 3025, 3076, 3098, 3140, 3157, 3174, 3185, 3197, 3224, 3513, 3638
Zero-point energy: 558 kJ/mol
Entropy at 298.15 K (vibrations below 60 cm^-1 counted as 60): 486.7 J/(mol K)
Rotational constants (GHz): 1.680, 0.261, 0.250